Bond strengths, calculated (isolated molecules, 298.15 K, from a machine-learned potential, ±0.5 kcal/mol)

**CC(=O)CC(=O)CN(C)C**

| bond | radicals formed | bond dissociation enthalpy (kcal/mol) |
| --- | --- | --- |
| C-C | [CH3] (methyl radical) + CN(C)CC(=O)C[C]=O | 85.6 |
| C-C | C[C]=O (acetyl radical) + [CH2]C(=O)CN(C)C | 77.9 |
| C-C | [CH2]C(C)=O + CN(C)C[C]=O | 77.5 |
| C-C | CC(=O)C[C]=O + [CH2]N(C)C | 77.2 |
| C-N | [CH2]C(=O)CC(C)=O + C[N]C | 74.5 |
| C-N | C[N]CC(=O)CC(C)=O + [CH3] (methyl radical) | 78.6 |
| C-H | [CH2]C(=O)CC(=O)CN(C)C + [H] (hydrogen atom) | 96.7 |
| C-H | CC(=O)[CH]C(=O)CN(C)C + [H] (hydrogen atom) | 93.3 |
| C-H | CC(=O)CC(=O)[CH]N(C)C + [H] (hydrogen atom) | 77.8 |
| C-H | [CH2]N(C)CC(=O)CC(C)=O + [H] (hydrogen atom) | 92.5 |

**COC(=O)c1cnoc1**

| bond | radicals formed | bond dissociation enthalpy (kcal/mol) |
| --- | --- | --- |
| C-O | [CH3] (methyl radical) + [O]C(=O)c1cnoc1 | 89.8 |
| C-O | C[O] (methoxy radical) + O=[C]c1cnoc1 | 101.2 |
| C-C | CO[C]=O + [c]1cnoc1 | 115.4 |
| C-H | [CH2]OC(=O)c1cnoc1 + [H] (hydrogen atom) | 99.6 |
| C-H | COC(=O)c1[c]noc1 + [H] (hydrogen atom) | 118.3 |
| C-H | COC(=O)c1[c]onc1 + [H] (hydrogen atom) | 119.5 |

**CCC1CC(NC(C)=O)CCC1O**

| bond | radicals formed | bond dissociation enthalpy (kcal/mol) |
| --- | --- | --- |
| C-C | [CH3] (methyl radical) + [CH2]C1CC(NC(C)=O)CCC1O | 89.3 |
| C-C | [CH2]C (ethyl radical) + CC(=O)NC1C[CH]C(O)CC1 | 88.1 |
| C-N | CCC1C[CH]CCC1O + CC([NH])=O | 96.9 |
| C-N | CCC1CC([NH])CCC1O + C[C]=O (acetyl radical) | 97.4 |
| C-C | CCC1CC(N[C]=O)CCC1O + [CH3] (methyl radical) | 88.4 |
| C-O | CCC1[CH]CCC(NC(C)=O)C1 + [OH] (hydroxyl radical) | 95.9 |
| C-H | [CH2]CC1CC(NC(C)=O)CCC1O + [H] (hydrogen atom) | 100.9 |
| C-H | C[CH]C1CC(NC(C)=O)CCC1O + [H] (hydrogen atom) | 98.0 |
| C-H | CC[C]1CC(NC(C)=O)CCC1O + [H] (hydrogen atom) | 97.7 |
| C-H | CCC1[CH]C(NC(C)=O)CCC1O + [H] (hydrogen atom) | 100.0 |
| C-H | CCC1C[C](NC(C)=O)CCC1O + [H] (hydrogen atom) | 96.5 |
| N-H | CCC1CC([N]C(C)=O)CCC1O + [H] (hydrogen atom) | 107.4 |
| C-H | [CH2]C(=O)NC1CCC(O)C(CC)C1 + [H] (hydrogen atom) | 99.7 |
| C-H | CCC1CC(NC(C)=O)[CH]CC1O + [H] (hydrogen atom) | 99.7 |
| C-H | CCC1CC(NC(C)=O)C[CH]C1O + [H] (hydrogen atom) | 100.2 |
| C-H | CCC1CC(NC(C)=O)CC[C]1O + [H] (hydrogen atom) | 94.8 |
| O-H | CCC1CC(NC(C)=O)CCC1[O] + [H] (hydrogen atom) | 105.7 |

**O=Cc1ccc2c(c1S(=O)(=O)c1ncn[nH]1)CCCC2**

| bond | radicals formed | bond dissociation enthalpy (kcal/mol) |
| --- | --- | --- |
| C-C | [CH]=O (formyl radical) + O=S(=O)(c1ncn[nH]1)c1[c]ccc2c1CCCC2 | 94.0 |
| C-S | O=Cc1[c]c2c(cc1)CCCC2 + O=[S](=O)c1ncn[nH]1 | 79.9 |
| C-S | O=Cc1ccc2c(c1[S](=O)=O)CCCC2 + [c]1ncn[nH]1 | 80.5 |
| C-H | O=[C]c1ccc2c(c1S(=O)(=O)c1ncn[nH]1)CCCC2 + [H] (hydrogen atom) | 90.0 |
| C-H | O=Cc1[c]cc2c(c1S(=O)(=O)c1ncn[nH]1)CCCC2 + [H] (hydrogen atom) | 113.5 |
| C-H | O=Cc1c[c]c2c(c1S(=O)(=O)c1ncn[nH]1)CCCC2 + [H] (hydrogen atom) | 112.7 |
| C-H | O=Cc1ccc2c(c1S(=O)(=O)c1n[c]n[nH]1)CCCC2 + [H] (hydrogen atom) | 119.2 |
| N-H | O=Cc1ccc2c(c1S(=O)(=O)C1=NC=N[N]1)CCCC2 + [H] (hydrogen atom) | 114.0 |
| C-H | O=Cc1ccc2c(c1S(=O)(=O)c1ncn[nH]1)[CH]CCC2 + [H] (hydrogen atom) | 85.9 |
| C-H | O=Cc1ccc2c(c1S(=O)(=O)c1ncn[nH]1)C[CH]CC2 + [H] (hydrogen atom) | 99.5 |
| C-H | O=Cc1ccc2c(c1S(=O)(=O)c1ncn[nH]1)CC[CH]C2 + [H] (hydrogen atom) | 98.4 |
| C-H | O=Cc1ccc2c(c1S(=O)(=O)c1ncn[nH]1)CCC[CH]2 + [H] (hydrogen atom) | 86.1 |

**CC(=O)c1ccnc(C(C)=O)n1**

| bond | radicals formed | bond dissociation enthalpy (kcal/mol) |
| --- | --- | --- |
| C-C | [CH3] (methyl radical) + CC(=O)c1nccc([C]=O)n1 | 90.5 |
| C-C | C[C]=O (acetyl radical) + CC(=O)c1n[c]ccn1 | 92.5 |
| C-C | CC(=O)c1ccn[c]n1 + C[C]=O (acetyl radical) | 91.5 |
| C-C | CC(=O)c1ccnc([C]=O)n1 + [CH3] (methyl radical) | 87.1 |
| C-H | [CH2]C(=O)c1ccnc(C(C)=O)n1 + [H] (hydrogen atom) | 95.1 |
| C-H | CC(=O)c1[c]cnc(C(C)=O)n1 + [H] (hydrogen atom) | 116.5 |
| C-H | CC(=O)c1c[c]nc(C(C)=O)n1 + [H] (hydrogen atom) | 107.5 |
| C-H | [CH2]C(=O)c1nccc(C(C)=O)n1 + [H] (hydrogen atom) | 95.4 |

**CN(C)C1CCCC(C(F)(F)F)O1**

| bond | radicals formed | bond dissociation enthalpy (kcal/mol) |
| --- | --- | --- |
| C-N | [CH3] (methyl radical) + C[N]C1CCCC(C(F)(F)F)O1 | 80.6 |
| C-N | C[N]C + FC(F)(F)C1CCC[CH]O1 | 82.1 |
| C-C | CN(C)C1CCC[CH]O1 + F[C](F)F | 96.1 |
| C-F | CN(C)C1CCCC([C](F)F)O1 + [F] (fluorine atom) | 127.7 |
| C-H | [CH2]N(C)C1CCCC(C(F)(F)F)O1 + [H] (hydrogen atom) | 95.1 |
| C-H | CN(C)[C]1CCCC(C(F)(F)F)O1 + [H] (hydrogen atom) | 93.5 |
| C-H | CN(C)C1[CH]CCC(C(F)(F)F)O1 + [H] (hydrogen atom) | 100.0 |
| C-H | CN(C)C1C[CH]CC(C(F)(F)F)O1 + [H] (hydrogen atom) | 99.3 |
| C-H | CN(C)C1CC[CH]C(C(F)(F)F)O1 + [H] (hydrogen atom) | 101.4 |
| C-H | CN(C)C1CCC[C](C(F)(F)F)O1 + [H] (hydrogen atom) | 95.1 |

**CCC(C)CCC=O**

| bond | radicals formed | bond dissociation enthalpy (kcal/mol) |
| --- | --- | --- |
| C-C | [CH3] (methyl radical) + [CH2]C(C)CCC=O | 88.7 |
| C-C | [CH2]C (ethyl radical) + C[CH]CCC=O | 86.3 |
| C-C | CC[CH]CCC=O + [CH3] (methyl radical) | 87.8 |
| C-C | C[CH]CC + [CH2]CC=O | 86.7 |
| C-C | [CH2]C(C)CC + [CH2]C=O | 82.3 |
| C-C | [CH2]CC(C)CC + [CH]=O (formyl radical) | 83.6 |
| C-H | [CH2]CC(C)CCC=O + [H] (hydrogen atom) | 100.6 |
| C-H | C[CH]C(C)CCC=O + [H] (hydrogen atom) | 98.6 |
| C-H | CC[C](C)CCC=O + [H] (hydrogen atom) | 97.0 |
| C-H | [CH2]C(CC)CCC=O + [H] (hydrogen atom) | 101.0 |
| C-H | CCC(C)[CH]CC=O + [H] (hydrogen atom) | 98.6 |
| C-H | CCC(C)C[CH]C=O + [H] (hydrogen atom) | 89.7 |
| C-H | CCC(C)CC[C]=O + [H] (hydrogen atom) | 89.1 |

**CCCC(=O)C(C)C**

| bond | radicals formed | bond dissociation enthalpy (kcal/mol) |
| --- | --- | --- |
| C-C | [CH3] (methyl radical) + [CH2]CC(=O)C(C)C | 89.6 |
| C-C | [CH2]C (ethyl radical) + [CH2]C(=O)C(C)C | 83.4 |
| C-C | [CH2]CC + CC(C)[C]=O | 83.5 |
| C-C | CCC[C]=O + C[CH]C (isopropyl radical) | 81.7 |
| C-C | C[CH]C(=O)CCC + [CH3] (methyl radical) | 80.2 |
| C-H | [CH2]CCC(=O)C(C)C + [H] (hydrogen atom) | 101.6 |
| C-H | C[CH]CC(=O)C(C)C + [H] (hydrogen atom) | 98.7 |
| C-H | CC[CH]C(=O)C(C)C + [H] (hydrogen atom) | 91.9 |
| C-H | CCCC(=O)[C](C)C + [H] (hydrogen atom) | 89.2 |
| C-H | [CH2]C(C)C(=O)CCC + [H] (hydrogen atom) | 101.2 |